## Electron affinities of radicals, calculated (gas phase, 298.15 K, machine-learned potential, ±0.02 eV)

radical: anion; electron affinity (eV)
- CC(C)c1ccc(C[O])nc1: CC(C)c1ccc(C[O-])nc1; 2.139